## Computed enthalpies of homolysis of Fc1cccc(S)n1 (gas phase, 298.15 K, ±1.9 kJ/mol)

| bond | radicals formed | enthalpy of homolysis (kJ/mol) |
| --- | --- | --- |
| C-S | Fc1ccc[c]n1 + [SH] | 360 |
| S-H | Fc1cccc([S])n1 + [H] | 360 |
| C-H | Fc1c[c]cc(S)n1 + [H] | 473 |
| C-H | Fc1cc[c]c(S)n1 + [H] | 482 |
| C-H | Fc1[c]ccc(S)n1 + [H] | 486 |
| C-F | [F] + Sc1ccc[c]n1 | 529 |